## Reaction enthalpies from bond strengths, calculated (gas phase, 298.15 K, bond dissociation enthalpies in kJ/mol, ±2 kJ/mol)

CC(=O)NC1CCN(C(F)(F)F)C1 + hydrogen bromide (Br) -> FC(F)(F)N1CCC(Br)C1 + acetamide (CC(N)=O); broken C-N in CC(=O)NC1CCN(C(F)(F)F)C1 397.2, Br-H in hydrogen bromide (Br) 364.7; formed C-Br in FC(F)(F)N1CCC(Br)C1 281.4, N-H in acetamide (CC(N)=O) 466.9; ΔH 761.9 - 748.3 = 13.6 kJ/mol